**Geometry and vibrations, calculated (isolated molecules, Å, at the energy minimum)**

Cn1cnc2ccccc21, C8H8N2

Frequencies (harmonic, cm-1): 109, 136, 227, 236, 274, 430, 481, 539, 585, 591, 632, 732, 753, 778, 789, 857, 874, 898, 948, 987, 1024, 1070, 1118, 1152, 1157, 1168, 1227, 1280, 1317, 1364, 1392, 1412, 1461, 1494, 1498, 1516, 1533, 1544, 1632, 1666, 3044, 3114, 3148, 3183, 3193, 3204, 3214, 3237
Zero-point energy: 91.8 kcal/mol
Entropy at 298.15 K (vibrations below 60 cm^-1 counted as 60): 362.8 J/(mol K)
Rotational constants (GHz): 2.721, 1.328, 0.897

18
Cn1cnc2ccccc21
C -0.974 -0.662 -2.389
H 1.010 -2.008 0.052
C -0.154 -1.583 -1.714
H -1.915 1.280 -2.356
H 2.251 -0.220 1.890
N -0.900 2.019 0.187
H 0.832 -0.929 2.686
N 0.410 0.545 1.264
C 0.059 -0.057 0.077
C -1.286 0.571 -1.839
H -0.070 2.449 2.088
C 1.259 -0.009 2.289
H 1.351 0.713 3.095
C -0.194 1.772 1.258
C 0.379 -1.299 -0.466
C -0.758 0.876 -0.583
H -1.366 -0.926 -3.361
H 0.066 -2.533 -2.180

Cn1cncc1C(=O)OCCP(C)C, C9H15N2O2P

Frequencies (harmonic, cm-1): 26, 31, 38, 67, 102, 138, 149, 157, 189, 192, 209, 223, 235, 268, 292, 321, 337, 397, 448, 526, 621, 668, 686, 708, 727, 744, 767, 785, 812, 832, 849, 879, 889, 906, 932, 966, 991, 1019, 1078, 1090, 1143, 1159, 1159, 1232, 1247, 1256, 1286, 1318, 1332, 1335, 1347, 1393, 1412, 1437, 1462, 1463, 1468, 1474, 1477, 1482, 1489, 1500, 1515, 1535, 1579, 1758, 3025, 3027, 3035, 3071, 3083, 3091, 3114, 3115, 3127, 3128, 3144, 3159, 3163, 3252, 3269
Zero-point energy: 149.2 kcal/mol
Entropy at 298.15 K (vibrations below 60 cm^-1 counted as 60): 529.2 J/(mol K)
Rotational constants (GHz): 1.554, 0.239, 0.224

29
Cn1cncc1C(=O)OCCP(C)C
H 0.997 -0.496 -1.082
C -3.354 1.920 0.224
H 0.358 -2.598 -2.236
N -1.333 3.762 2.593
H 0.318 -3.624 -0.789
N -2.339 2.405 1.141
H -3.772 0.985 0.581
C 0.999 -1.087 0.983
H 2.384 -1.272 -3.111
C 0.942 -3.274 -1.610
C 1.700 -0.886 -0.343
C 3.136 -1.814 -2.535
O 0.464 0.155 1.481
C -2.388 3.569 1.824
H 0.388 2.527 2.894
C -0.722 0.515 0.969
H -2.926 1.753 -0.760
O -1.347 -0.148 0.169
H 3.974 -1.150 -2.327
H -3.221 4.244 1.725
P 2.453 -2.457 -0.958
C -1.153 1.800 1.502
C -0.556 2.661 2.397
H 0.187 -1.806 0.899
H 1.233 -4.144 -2.199
H 3.508 -2.646 -3.133
H 2.506 -0.160 -0.216
H 1.696 -1.412 1.750
H -4.133 2.675 0.165

Cn1cncc1/N=C\c1cc2snnc2cn1, C10H8N6S

Frequencies (harmonic, cm-1): 23, 27, 54, 91, 132, 144, 188, 198, 209, 258, 296, 359, 388, 428, 468, 489, 525, 562, 569, 628, 631, 665, 689, 697, 722, 762, 772, 795, 822, 850, 884, 895, 930, 932, 951, 962, 1080, 1083, 1152, 1158, 1195, 1215, 1232, 1258, 1286, 1310, 1323, 1378, 1384, 1403, 1405, 1430, 1455, 1478, 1490, 1515, 1540, 1554, 1565, 1624, 1676, 3063, 3137, 3142, 3161, 3189, 3220, 3253, 3260
Zero-point energy: 112.4 kcal/mol
Entropy at 298.15 K (vibrations below 60 cm^-1 counted as 60): 495.5 J/(mol K)
Rotational constants (GHz): 0.950, 0.237, 0.204

25
Cn1cncc1/N=C\c1cc2snnc2cn1
N 0.994 -3.699 -3.196
H -0.990 -2.021 -4.154
H 1.772 2.806 3.159
N 1.840 -4.280 -2.455
H -2.695 0.397 -0.816
C -0.872 -0.697 -1.156
N 0.077 2.097 2.086
C 1.397 2.319 2.274
S 1.908 -3.611 -0.864
H -1.474 1.603 3.405
C 0.703 -2.465 -1.235
C 0.323 -2.670 -2.567
C -1.663 0.361 -0.478
C 0.091 -1.446 -0.502
N 2.131 1.870 1.276
N -1.268 -0.915 -2.437
C -1.011 2.480 2.959
C -0.675 -1.867 -3.131
H -0.611 3.116 3.742
C 1.242 1.311 0.403
H 1.565 0.887 -0.531
H -1.761 3.022 2.390
N -1.333 1.210 0.419
H 0.357 -1.235 0.522
C -0.049 1.426 0.885

Cn1cnnc1C(=O)N[C@@]12NCCCC[C@@H](NO)[C@@H]1[C@H]([N+](=O)[O-])N2, C12H20N8O4

Frequencies (harmonic, cm-1): 26, 29, 41, 49, 79, 86, 99, 108, 122, 128, 151, 167, 174, 177, 204, 225, 228, 243, 278, 292, 302, 328, 344, 362, 379, 387, 415, 456, 469, 485, 508, 534, 556, 586, 615, 635, 649, 669, 692, 705, 729, 746, 764, 795, 807, 825, 852, 855, 876, 891, 902, 947, 960, 977, 983, 996, 1025, 1057, 1068, 1076, 1082, 1092, 1103, 1116, 1118, 1134, 1143, 1161, 1183, 1211, 1223, 1225, 1234, 1246, 1246, 1280, 1299, 1308, 1311, 1318, 1341, 1354, 1366, 1385, 1389, 1390, 1397, 1403, 1410, 1413, 1419, 1441, 1464, 1488, 1490, 1490, 1493, 1497, 1502, 1510, 1518, 1526, 1543, 1589, 1615, 1730, 3024, 3031, 3034, 3042, 3064, 3074, 3077, 3082, 3084, 3093, 3135, 3153, 3167, 3172, 3270, 3476, 3566, 3570, 3593, 3832
Zero-point energy: 225.7 kcal/mol
Entropy at 298.15 K (vibrations below 60 cm^-1 counted as 60): 652.5 J/(mol K)
Rotational constants (GHz): 0.372, 0.156, 0.138

44
Cn1cnnc1C(=O)N[C@@]12NCCCC[C@@H](NO)[C@@H]1[C@H]([N+](=O)[O-])N2
N 2.595 2.233 -0.733
C -1.894 -5.152 0.147
H -0.898 -4.230 -2.741
H -0.780 0.411 2.412
N -1.523 1.430 0.747
H 0.284 0.661 -2.943
C -0.870 -1.822 -0.665
C -1.150 1.407 2.162
C 1.323 2.069 2.623
H 0.569 -4.333 -1.770
N -1.212 -4.315 -0.673
C -0.151 2.486 2.605
N 0.217 2.691 -2.508
H -0.421 2.818 3.609
H 3.629 1.032 -1.766
C -0.884 0.623 -0.247
H -1.940 -6.215 -0.009
O -0.214 3.575 -1.784
O 0.845 2.864 -3.539
C 0.595 0.872 -0.728
O 3.486 1.105 -0.819
H 0.889 2.778 0.198
H -0.475 -5.763 -1.944
N -2.160 -3.180 0.956
N -1.168 -0.753 0.103
C -0.019 1.254 -2.088
H 1.521 1.506 3.538
O -0.232 -1.794 -1.710
H -1.832 -0.912 0.848
C 1.435 1.842 0.068
N -1.343 1.063 -1.568
H -1.968 0.457 -2.078
H 2.832 1.026 1.490
H -1.632 2.364 0.379
C 1.760 1.218 1.437
C -0.454 -4.680 -1.860
H 1.137 -0.062 -0.837
C -1.411 -3.089 -0.120
H -0.293 3.356 1.960
H 1.287 0.236 1.507
H 1.939 2.969 2.681
H 3.126 2.917 -0.203
N -2.471 -4.501 1.129
H -2.072 1.539 2.730

Cn1cnnc1C(=O)N[C@@]12NCCCC[C@@H](NO)[C@H]1[C@@H]([N+](=O)[O-])N2, C12H20N8O4

Frequencies (harmonic, cm-1): 31, 46, 58, 76, 90, 105, 115, 119, 131, 147, 157, 175, 192, 202, 223, 233, 242, 280, 297, 319, 328, 349, 365, 381, 398, 424, 459, 480, 494, 516, 547, 568, 634, 647, 656, 675, 685, 707, 712, 718, 747, 761, 780, 799, 839, 852, 853, 873, 888, 899, 903, 932, 974, 986, 999, 1019, 1033, 1042, 1059, 1081, 1092, 1097, 1109, 1120, 1133, 1148, 1161, 1171, 1179, 1202, 1220, 1229, 1232, 1255, 1281, 1289, 1310, 1321, 1322, 1340, 1346, 1378, 1384, 1388, 1390, 1392, 1399, 1402, 1410, 1419, 1445, 1464, 1476, 1483, 1488, 1490, 1491, 1502, 1505, 1505, 1524, 1529, 1556, 1598, 1619, 1720, 2975, 3005, 3024, 3031, 3035, 3069, 3076, 3077, 3077, 3090, 3092, 3118, 3169, 3172, 3271, 3334, 3471, 3523, 3532, 3550
Zero-point energy: 226.6 kcal/mol
Entropy at 298.15 K (vibrations below 60 cm^-1 counted as 60): 628.6 J/(mol K)
Rotational constants (GHz): 0.357, 0.205, 0.187

44
Cn1cnnc1C(=O)N[C@@]12NCCCC[C@@H](NO)[C@H]1[C@@H]([N+](=O)[O-])N2
O 2.748 2.826 -0.332
H 0.935 -2.770 5.150
H -1.809 -1.641 -0.933
H 0.012 -0.561 5.808
O 0.048 2.565 0.767
H -2.703 0.519 -1.256
N 0.448 -1.260 3.830
N 0.112 -1.667 -1.863
N -0.882 1.961 -0.129
N 2.118 -0.607 -1.081
C -1.471 1.833 -2.458
H -1.666 2.605 -0.161
C 1.044 -2.561 4.090
C 0.634 -1.192 1.322
C 0.656 -0.612 -1.059
N -0.292 0.548 2.832
C -2.423 0.640 -2.305
N 0.098 -0.529 0.289
C -1.984 -0.719 -2.879
H -1.324 -0.582 -3.739
H 2.589 -0.989 -0.271
N 2.548 1.647 -0.102
O 1.409 -2.141 1.231
C -0.301 1.927 -1.474
H -0.039 2.017 1.571
O 2.657 1.099 0.983
C 0.695 0.795 -1.722
H 2.907 1.145 -2.055
H 0.489 -2.540 -1.515
N -0.455 0.721 4.180
H -1.068 1.850 -3.473
H -1.577 -2.732 -2.291
H 0.230 2.868 -1.660
H -0.523 0.262 0.463
H 0.708 0.611 -2.795
C -1.344 -1.733 -1.924
H 2.093 -2.551 3.813
H 0.537 -3.324 3.508
H -3.340 0.925 -2.824
C -0.006 -0.370 4.749
H -2.886 -1.198 -3.264
C 2.191 0.805 -1.312
C 0.242 -0.639 2.641
H -2.057 2.750 -2.349